Bond strengths (calculated, isolated molecules, 298.15 K, ±0.5 kcal/mol):

**CC=C=CF**

bond	radicals formed	bond dissociation enthalpy (kcal/mol)
C-C	[CH3] + [CH]=C=CF	79.6
C-H	C[C]=C=CF + [H]	86.3
C-H	[CH2]C=C=CF + [H]	88.5
C-F	[CH]=C=CC + [F]	97.8
C-H	CC=C=[C]F + [H]	103.4

**CC#CCC(Cl)CO**

bond	radicals formed	bond dissociation enthalpy (kcal/mol)
C-C	[CH2]C#CC + OC[CH]Cl	78.5
C-Cl	CC#CC[CH]CO + [Cl]	87.0
C-C	CC#CC[CH]Cl + [CH2]O	87.5
C-H	CC#C[CH]C(Cl)CO + [H]	88.9
C-H	[CH2]C#CCC(Cl)CO + [H]	91.2
C-H	CC#CCC(Cl)[CH]O + [H]	95.3
C-O	[CH2]C(Cl)CC#CC + [OH]	95.4
C-H	CC#CC[C](Cl)CO + [H]	98.8
O-H	CC#CCC(Cl)C[O] + [H]	106.7
C-C	[C]#CC + [CH2]C(Cl)CO	123.8
C-C	[CH3] + [C]#CCC(Cl)CO	125.9

**C=CC=C(C#CC)C=O**

bond	radicals formed	bond dissociation enthalpy (kcal/mol)
C-H	[CH2]C#CC(C=O)=CC=C + [H]	87.6
C-C	C=CC=[C]C#CC + [CH]=O	87.8
C-H	C=CC=C([C]=O)C#CC + [H]	90.5
C-H	C=[C]C=C(C#CC)C=O + [H]	93.9
C-H	C=C[C]=C(C#CC)C=O + [H]	105.8
C-H	[CH]=CC=C(C#CC)C=O + [H]	112.4
C-C	[CH]=C + [CH]=C(C#CC)C=O	120.6
C-C	[C]#CC(C=O)=CC=C + [CH3]	122.9
C-C	C=CC=[C]C=O + [C]#CC	140.2